# Dissociation curves of CCSSC and c1cnc[nH]1, S···C, computed (isolated molecules, molecules kept rigid in the shapes that they have in contact, zero with the same shapes far apart, from a machine-learned potential, ±0.004 eV)

| distance (Å) | interaction energy (eV) |
| --- | --- |
| 3.21 | -0.133 |
| 3.41 | -0.236 |
| 3.61 | -0.261 |
| 3.81 | -0.248 |
| 4.01 | -0.220 |
| 4.31 | -0.173 |
| 4.61 | -0.133 |
| 5.11 | -0.085 |
| 5.61 | -0.056 |
| 6.61 | -0.027 |
| 7.61 | -0.016 |
| 9.61 | -0.006 |